# Calculated geometry (isolated molecules, Å, at the energy minimum)

19
C9H6FNO2
C -1.1705 -0.0063 -2.3803
C 0.8437 -0.3161 0.5584
C -1.5377 1.1501 1.0088
H -2.9069 1.1445 -1.7554
C 0.5461 0.1998 1.8177
H -2.4426 1.7114 1.1965
H -0.8334 1.3100 3.0228
C -1.2699 0.6450 -0.2645
O 2.8703 -1.2507 1.3206
H 1.2395 0.0325 2.6278
C -0.0750 -0.0833 -0.4677
C 2.0576 -1.0847 0.2630
H 0.7083 -1.0124 -2.1882
O 2.3260 -1.5394 -0.8300
N -0.0361 -0.4725 -1.7800
C -1.9660 0.6820 -1.5219
F -1.3457 -0.2688 -3.6623
H 3.6219 -1.7638 0.9994
C -0.6294 0.9227 2.0354
SMILES: O=C(O)c1cccc2cc(F)[nH]c12

21
C9H6N2O4
O 0.3874 1.9290 -4.0263
N -0.4273 1.6276 -3.1675
H 0.1211 -1.4878 2.9820
H -3.2206 -0.9286 2.8260
C -0.1002 0.0172 -0.0183
C 2.2114 -0.5501 0.4709
H 2.2135 0.8147 -2.2882
H 3.2582 -0.5646 0.2020
O -2.2652 -1.0204 2.7233
C 1.3474 0.6339 -1.6786
C -0.5342 -0.5217 1.2020
H 2.5058 -1.5151 2.3532
O -2.8091 0.0061 0.8093
C 1.7863 -1.0819 1.6744
O -1.6352 1.8369 -3.2203
C 0.0624 0.9723 -1.9936
C 1.2639 0.0107 -0.3967
C 0.4298 -1.0685 2.0362
H -1.8135 0.7557 -1.0106
C -1.9652 -0.4759 1.5330
N -0.8166 0.6108 -1.0121
SMILES: O=C(O)c1cccc2cc([N+](=O)[O-])[nH]c12